## Computed bond lengths and angles (isolated molecules, atoms numbered as in the SMILES, hydrogens last)

### CC(C)N1CC[C@H](S(C)(=O)=O)C1

bond	length (Å)
C1-C2	1.521
C2-C3	1.522
C2-N4	1.462
N4-C5	1.462
C5-C6	1.528
C6-C7	1.539
C7-S8	1.784
S8-C9	1.767
S8=O10	1.436
S8=O11	1.436
C7-C12	1.528
C12-N4	1.460

angle	value (degrees)
C1-C2-C3	109.8
C1-C2-N4	110.5
C3-C2-N4	110.4
C2-N4-C5	113.8
C2-N4-C12	113.3
C5-N4-C12	103.6
N4-C5-C6	104.0
C5-C6-C7	103.7
C6-C7-S8	113.3
C6-C7-C12	104.9
S8-C7-C12	112.6
C7-S8-C9	105.8
C7-S8-O10	107.5
C7-S8-O11	107.3

### N#CCCCCCC(=O)O

bond	length (Å)
N1#C2	1.156
C2-C3	1.464
C3-C4	1.530
C4-C5	1.521
C5-C6	1.522
C6-C7	1.519
C7-C8	1.504
C8=O9	1.204
C8-O10	1.349

angle	value (degrees)
N1-C2-C3	178.4
C2-C3-C4	111.8
C3-C4-C5	112.8
C4-C5-C6	112.0
C5-C6-C7	112.8
C6-C7-C8	112.8
C7-C8-O9	126.0
C7-C8-O10	111.6
O9-C8-O10	122.4